**Bond lengths and angles, computed (gas phase, atoms numbered as in the SMILES, hydrogens last)**

CS(=O)(=O)C/C=N\Cc1ccccc1:

bond     length (Å)
C1-S2    1.764
S2=O3    1.432
S2=O4    1.434
S2-C5    1.786
C5-C6    1.504
C6=N7    1.271
N7-C8    1.466
C8-C9    1.509
C9:C10   1.396
C10:C11  1.389
C11:C12  1.393
C12:C13  1.389
C13:C14  1.393
C14:C9   1.392
C1-H15   1.087
C1-H16   1.087
C1-H17   1.088
C5-H18   1.086
C5-H19   1.092
C6-H20   1.087
C8-H21   1.093
C8-H22   1.089
C10-H23  1.082
C11-H24  1.081
C12-H25  1.081
C13-H26  1.081
C14-H27  1.083

angle       value (degrees)
C1-S2-O3    108.6
C1-S2-O4    108.3
C1-S2-C5    104.1
O3-S2-O4    120.3
O3-S2-C5    107.1
O4-S2-C5    107.3
S2-C5-C6    111.7
C5-C6-N7    127.9
C6-N7-C8    119.2
N7-C8-C9    111.3
C8-C9-C10   120.1
C8-C9-C14   120.9
C10-C9-C14  119.0
C9-C10-C11  120.4

CS(=O)(=O)C/N=C/CC(F)(F)F:

bond    length (Å)
C1-S2   1.762
S2=O3   1.432
S2=O4   1.434
S2-C5   1.793
C5-N6   1.441
N6=C7   1.269
C7-C8   1.495
C8-C9   1.507
C9-F10  1.334
C9-F11  1.337
C9-F12  1.340
C1-H13  1.087
C1-H14  1.086
C1-H15  1.086
C5-H16  1.088
C5-H17  1.095
C7-H18  1.093
C8-H19  1.086
C8-H20  1.091

angle       value (degrees)
C1-S2-O3    109.1
C1-S2-O4    108.4
C1-S2-C5    103.6
O3-S2-O4    120.5
O3-S2-C5    106.7
O4-S2-C5    107.3
S2-C5-N6    110.0
C5-N6-C7    115.9
N6-C7-C8    120.4
C7-C8-C9    112.1
C8-C9-F10   111.2
C8-C9-F11   111.7
C8-C9-F12   111.5
F10-C9-F11  107.5

CS(=O)(=O)C/N=C\CC(F)(F)F:

bond    length (Å)
C1-S2   1.761
S2=O3   1.432
S2=O4   1.435
S2-C5   1.792
C5-N6   1.442
N6=C7   1.273
C7-C8   1.507
C8-C9   1.503
C9-F10  1.338
C9-F11  1.334
C9-F12  1.340
C1-H13  1.087
C1-H14  1.086
C1-H15  1.086
C5-H16  1.093
C5-H17  1.088
C7-H18  1.086
C8-H19  1.089
C8-H20  1.090

angle       value (degrees)
C1-S2-O3    109.2
C1-S2-O4    108.4
C1-S2-C5    103.6
O3-S2-O4    120.2
O3-S2-C5    106.9
O4-S2-C5    107.4
S2-C5-N6    110.5
C5-N6-C7    119.0
N6-C7-C8    127.5
C7-C8-C9    111.4
C8-C9-F10   111.7
C8-C9-F11   111.3
C8-C9-F12   111.5
F10-C9-F11  107.6

CS(=O)(=O)C/N=C\CCN:

bond     length (Å)
C1-S2    1.761
S2=O3    1.433
S2=O4    1.438
S2-C5    1.791
C5-N6    1.445
N6=C7    1.275
C7-C8    1.501
C8-C9    1.524
C9-N10   1.458
C1-H11   1.087
C1-H12   1.086
C1-H13   1.086
C5-H14   1.088
C5-H15   1.093
C7-H16   1.089
C8-H17   1.093
C8-H18   1.087
C9-H19   1.092
C9-H20   1.095
N10-H21  1.010
N10-H22  1.013

angle      value (degrees)
C1-S2-O3   109.3
C1-S2-O4   108.1
C1-S2-C5   103.6
O3-S2-O4   119.4
O3-S2-C5   107.2
O4-S2-C5   108.2
S2-C5-N6   111.7
C5-N6-C7   119.3
N6-C7-C8   130.1
C7-C8-C9   109.6
C8-C9-N10  109.0

CS(=O)(=O)C/N=C\C[N+](=O)[O-]:

bond    length (Å)
C1-S2   1.761
S2=O3   1.437
S2=O4   1.431
S2-C5   1.792
C5-N6   1.443
N6=C7   1.271
C7-C8   1.505
C8-N9   1.495
N9=O10  1.219
N9-O11  1.221
C1-H12  1.086
C1-H13  1.086
C1-H14  1.087
C5-H15  1.093
C5-H16  1.088
C7-H17  1.086
C8-H18  1.083
C8-H19  1.087

angle       value (degrees)
C1-S2-O3    108.3
C1-S2-O4    109.3
C1-S2-C5    103.6
O3-S2-O4    120.2
O3-S2-C5    107.0
O4-S2-C5    107.1
S2-C5-N6    111.2
C5-N6-C7    120.0
N6-C7-C8    128.3
C7-C8-N9    108.7
C8-N9-O10   117.5
C8-N9-O11   116.6
O10-N9-O11  125.8

CSC/C=N/CC(=O)O:

bond    length (Å)
C1-S2   1.802
S2-C3   1.811
C3-C4   1.489
C4=N5   1.269
N5-C6   1.444
C6-C7   1.511
C7=O8   1.200
C7-O9   1.347
C1-H10  1.087
C1-H11  1.087
C1-H12  1.088
C3-H13  1.088
C3-H14  1.089
C4-H15  1.096
C6-H16  1.088
C6-H17  1.098
O9-H18  0.965

angle     value (degrees)
C1-S2-C3  99.2
S2-C3-C4  109.7
C3-C4-N5  121.1
C4-N5-C6  116.6
N5-C6-C7  110.5
C6-C7-O8  125.9
C6-C7-O9  110.9
O8-C7-O9  123.2